# Deprotonation enthalpies of C=CC([SiH3])NC=CB(O)O (calculated, isolated molecules, 298.15 K, ±2 kJ/mol)

ion formed	atom	deprotonation enthalpy (kJ/mol)
C=CC([SiH3])[N-]C=CB(O)O	N	1471
C=CC([SiH3])NC=CB([O-])O	O	1486